**Proton affinities of CC(C)c1cnc(C(C)(C)C)cn1 (computed, isolated molecules, 298.15 K, machine-learned potential, ±0.6 kcal/mol)**

{"ion_formed": "CC(C)c1c[nH+]c(C(C)(C)C)cn1", "atom": "N", "proton_affinity_kcal_per_mol": 223.0}
{"ion_formed": "CC(C)c1cnc(C(C)(C)C)c[nH+]1", "atom": "N", "proton_affinity_kcal_per_mol": 222.6}